## Tautomeric equilibria (computed, isolated molecules, 298.15 K, from a machine-learned potential, ±2 kJ/mol)

| tautomer A | tautomer B | ΔH (A to B) (kJ/mol) | ΔG (A to B) (kJ/mol) |
| --- | --- | --- | --- |
| CC(=O)NC(N)C(=O)NCC#N | CC(O)=NC(N)C(=O)NCC#N | 43.9 | 47.1 |
| CC(=O)NC(N)C(=O)NCC#N | C=C(O)NC(N)C(O)=NCC#N | 167.8 | 171.2 |
| CC(=O)NC(N)C(=O)NCC#N | CC(O)=NC(=N)C(O)NCC#N | 102.5 | 108.5 |
| CC(=O)NC(N)C(=O)NCC#N | C=C(O)NC(N)C(=O)NCC#N | 109.5 | 112.3 |
| CC(=O)NC(N)C(=O)NCC(=O)O | CC(O)=NC(=N)C(O)NCC(=O)O | 105.7 | 108.6 |
| CC(=O)NC(N)C(=O)NCC(=O)O | CC(O)=NC(N)C(O)=NCC(=O)O | 103.6 | 107.3 |
| CC(=O)NC(N)C(=O)NCC(=O)O | CC(O)=NC(=N)C(O)NC=C(O)O | 214.3 | 214.2 |
| CC(=O)NC(N)C(=O)NCC(=O)O | CC(O)=NC(N)C(=O)NCC(=O)O | 44.4 | 49.6 |
| CC(=O)NC(N)C(=O)NCC(C)C | CC(O)=NC(=N)C(O)NCC(C)C | 107.7 | 111.2 |
| CC(=O)NC(N)C(=O)NCC(C)C | C=C(O)N=C(N)C(O)NCC(C)C | 164.0 | 169.7 |
| CC(=O)NC(N)C(=O)NCC(C)C | C=C(O)NC(=N)C(O)NCC(C)C | 167.5 | 173.0 |
| CC(=O)NC(N)C(=O)NCC(C)C | C=C(O)NC(N)=C(O)NCC(C)C | 221.0 | 224.1 |
| CC(=O)NC(N)C(=O)NCC1CC1 | C=C(O)NC(N)=C(O)NCC1CC1 | 214.9 | 216.4 |
| CC(=O)NC(N)C(=O)NCC1CC1 | C=C(O)NC(N)C(=O)NCC1CC1 | 108.4 | 112.2 |
| CC(=O)NC(N)C(=O)NCC1CC1 | C=C(O)N=C(N)C(O)NCC1CC1 | 162.4 | 168.6 |
| CC(=O)NC(N)C(=O)NCC1CC1 | CC(O)=NC(N)C(=O)NCC1CC1 | 45.5 | 49.2 |
| CC(=O)NC(N)C(=O)NCC=O | C=C(O)NC(N)C(O)=NC=CO | 169.9 | 175.7 |
| CC(=O)NC(N)C(=O)NCC=O | C=C(O)NC(=N)C(O)NCC=O | 159.6 | 165.5 |
| CC(=O)NC(N)C(=O)NCC=O | CC(=O)NC(N)C(=O)NC=CO | 8.5 | 12.6 |
| CC(=O)NC(N)C(=O)NCC=O | C=C(O)NC(N)C(=O)NC=CO | 144.7 | 148.4 |
| CC(=O)NC(N)C(=O)NCCN | C=C(O)NC(N)=C(O)NCCN | 210.6 | 216.2 |
| CC(=O)NC(N)C(=O)NCCN | CC(=O)NC(N)C(O)=NCCN | 56.9 | 58.1 |
| CC(=O)NC(N)C(=O)NCCN | CC(O)=NC(N)C(=O)NCCN | 49.2 | 54.2 |
| CC(=O)NC(N)C(=O)NCCN | CC(O)=NC(N)C(O)=NCCN | 103.3 | 107.8 |
| CC(=O)NC(N)C(=O)NCCO | CC(O)=NC(=N)C(O)NCCO | 99.4 | 105.3 |
| CC(=O)NC(N)C(=O)NCCO | C=C(O)NC(=N)C(O)NCCO | 164.2 | 172.6 |
| CC(=O)NC(N)C(=O)NCCO | CC(=O)NC(N)=C(O)NCCO | 94.9 | 102.3 |
| CC(=O)NC(N)C(=O)NCCO | CC(=O)NC(=N)C(O)NCCO | 75.2 | 78.7 |
| CC(=O)NC(N)C(=O)NCN | CC(=O)N=C(N)C(O)NCN | 74.0 | 76.5 |
| CC(=O)NC(N)C(=O)NCN | CC(=O)NC(N)C(O)=NCN | 57.4 | 57.5 |
| CC(=O)NC(N)C(=O)NCN | CC(O)=NC(N)=C(O)NCN | 150.6 | 154.4 |
| CC(=O)NC(N)C(=O)NCN | CC(O)=NC(N)C(O)=NCN | 99.6 | 103.6 |
| CC(=O)NC(N)C(=O)NCO | CC(O)=NC(=N)C(O)NCO | 108.1 | 110.9 |
| CC(=O)NC(N)C(=O)NCO | C=C(O)NC(N)=C(O)NCO | 226.7 | 227.9 |
| CC(=O)NC(N)C(=O)NCO | CC(O)=NC(N)C(=O)NCO | 46.5 | 49.4 |
| CC(=O)NC(N)C(=O)NCO | CC(=O)NC(N)C(O)=NCO | 62.8 | 63.7 |
| CC(=O)NC(N)C(=O)NCS(C)(=O)=O | CC(=O)NC(=N)C(O)NCS(C)(=O)=O | 72.0 | 72.0 |
| CC(=O)NC(N)C(=O)NCS(C)(=O)=O | CC(=O)N=C(N)C(O)NCS(C)(=O)=O | 64.1 | 65.4 |
| CC(=O)NC(N)C(=O)NCS(C)(=O)=O | CC(O)=NC(N)C(=O)NCS(C)(=O)=O | 44.4 | 44.9 |
| CC(=O)NC(N)C(=O)NCS(C)(=O)=O | C=C(O)NC(=N)C(O)NCS(C)(=O)=O | 169.0 | 172.9 |
| CC(=O)NC(N)C(=O)NC[N+](=O)[O-] | CC(=O)NC(N)C(O)=NC=[N+]([O-])O | 107.8 | 108.0 |
| CC(=O)NC(N)C(=O)NC[N+](=O)[O-] | CC(=O)NC(=N)C(O)NC[N+](=O)[O-] | 65.3 | 68.0 |
| CC(=O)NC(N)C(=O)NC[N+](=O)[O-] | C=C(O)NC(=N)C(O)NC[N+](=O)[O-] | 176.7 | 179.8 |
| CC(=O)NC(N)C(=O)NC[N+](=O)[O-] | CC(O)=NC(=N)C(O)NC[N+](=O)[O-] | 98.6 | 102.1 |
| CC(=O)NC(N)C(=O)NC[SiH3] | CC(=O)NC(N)C(O)=NC[SiH3] | 62.0 | 64.3 |
| CC(=O)NC(N)C(=O)NC[SiH3] | CC(=O)N=C(N)C(O)NC[SiH3] | 66.8 | 70.7 |
| CC(=O)NC(N)C(=O)NC[SiH3] | C=C(O)NC(N)=C(O)NC[SiH3] | 205.4 | 207.1 |
| CC(=O)NC(N)C(=O)NC[SiH3] | C=C(O)NC(N)C(=O)NC[SiH3] | 108.9 | 111.8 |